Calculated conformers (gas phase, atoms numbered as in the SMILES, hydrogens last, from a machine-learned potential, ±0.004 eV)

ONC[C@@H](O)c1nnco1

conformer: shape, ΔE (eV)
- 1: H11-O1-N2-C3 123°; O1-N2-C3-C4 51°; N2-C3-C4-O5 -70°; C3-C4-O5-H16 42°; C3-C4-C6-N7 -5°; hydrogen bond N2-H···N7 2.21 Å; hydrogen bond O5-H···O1 1.93 Å, 0.000
- 2: H11-O1-N2-C3 127°; O1-N2-C3-C4 60°; N2-C3-C4-O5 58°; C3-C4-O5-H16 108°; C3-C4-C6-N7 -111°; hydrogen bond O5-H···N7 2.18 Å, 0.047
- 3: H11-O1-N2-C3 -131°; O1-N2-C3-C4 80°; N2-C3-C4-O5 53°; C3-C4-O5-H16 -35°; C3-C4-C6-N7 -3°, 0.058
- 4: H11-O1-N2-C3 121°; O1-N2-C3-C4 -89°; N2-C3-C4-O5 -54°; C3-C4-O5-H16 40°; C3-C4-C6-N7 91°, 0.081
- 5: H11-O1-N2-C3 -126°; O1-N2-C3-C4 -52°; N2-C3-C4-O5 177°; C3-C4-O5-H16 -169°; C3-C4-C6-N7 5°, 0.092

ONC[C@@H]1CC[C@@H](B(O)O)CN1

- 1: H13-O1-N2-C3 71°; O1-N2-C3-C4 -81°; N2-C3-C4-C5 -173°; C6-C7-B8-O9 176°; C7-B8-O9-H23 180°; C3 on C4 equatorial; B8 on C7 equatorial; hydrogen bond O1-H···N12 2.05 Å, 0.000
- 2: H13-O1-N2-C3 125°; O1-N2-C3-C4 72°; N2-C3-C4-C5 -62°; C6-C7-B8-O9 106°; C7-B8-O9-H23 -178°; C3 on C4 equatorial; B8 on C7 equatorial, 0.026
- 3: H13-O1-N2-C3 123°; O1-N2-C3-C4 53°; N2-C3-C4-C5 45°; C6-C7-B8-O9 17°; C7-B8-O9-H23 178°; C3 on C4 equatorial; B8 on C7 equatorial; hydrogen bond N12-H···O1 2.23 Å, 0.070
- 4: H13-O1-N2-C3 126°; O1-N2-C3-C4 -76°; N2-C3-C4-C5 -58°; C6-C7-B8-O9 47°; C7-B8-O9-H23 178°; C3 on C4 equatorial; B8 on C7 equatorial, 0.077
- 5: H13-O1-N2-C3 125°; O1-N2-C3-C4 73°; N2-C3-C4-C5 -63°; C6-C7-B8-O9 107°; C7-B8-O9-H23 -178°; C3 on C4 equatorial; B8 on C7 equatorial, 0.140

ONCCO[C@@]1(Cl)CCNC[C@@H]1NO

- 1: H15-O1-N2-C3 125°; O1-N2-C3-C4 54°; N2-C3-C4-O5 57°; C3-C4-O5-C6 177°; C4-O5-C6-Cl7 -69°; O5 on C6 axial; Cl7 on C6 equatorial; N13 on C12 axial, 0.000
- 2: H15-O1-N2-C3 113°; O1-N2-C3-C4 -73°; N2-C3-C4-O5 -57°; C3-C4-O5-C6 149°; C4-O5-C6-Cl7 -61°; O5 on C6 equatorial; Cl7 on C6 axial; N13 on C12 equatorial; hydrogen bond O14-H···O5 2.10 Å, 0.015
- 3: H15-O1-N2-C3 126°; O1-N2-C3-C4 56°; N2-C3-C4-O5 55°; C3-C4-O5-C6 171°; C4-O5-C6-Cl7 -70°; O5 on C6 equatorial; Cl7 on C6 axial; N13 on C12 equatorial, 0.046
- 4: H15-O1-N2-C3 -131°; O1-N2-C3-C4 77°; N2-C3-C4-O5 70°; C3-C4-O5-C6 -131°; C4-O5-C6-Cl7 -62°; O5 on C6 equatorial; Cl7 on C6 axial; N13 on C12 equatorial; hydrogen bond O14-H···O5 1.97 Å, 0.117
- 5: H15-O1-N2-C3 63°; O1-N2-C3-C4 -62°; N2-C3-C4-O5 -61°; C3-C4-O5-C6 171°; C4-O5-C6-Cl7 42°; O5 on C6 equatorial; Cl7 on C6 axial; N13 on C12 equatorial; hydrogen bond O1-H···O14 1.97 Å, 0.190

ONCCO[C@@]1(Cl)CCNC[C@H]1NO

- 1: H15-O1-N2-C3 -125°; O1-N2-C3-C4 -61°; N2-C3-C4-O5 -67°; C3-C4-O5-C6 162°; C4-O5-C6-Cl7 -72°; O5 on C6 equatorial; Cl7 on C6 axial; N13 on C12 axial, 0.000
- 2: H15-O1-N2-C3 -125°; O1-N2-C3-C4 -177°; N2-C3-C4-O5 55°; C3-C4-O5-C6 161°; C4-O5-C6-Cl7 -74°; O5 on C6 equatorial; Cl7 on C6 axial; N13 on C12 axial, 0.057
- 3: H15-O1-N2-C3 -128°; O1-N2-C3-C4 77°; N2-C3-C4-O5 173°; C3-C4-O5-C6 166°; C4-O5-C6-Cl7 -72°; O5 on C6 equatorial; Cl7 on C6 axial; N13 on C12 axial, 0.069
- 4: H15-O1-N2-C3 -128°; O1-N2-C3-C4 77°; N2-C3-C4-O5 174°; C3-C4-O5-C6 164°; C4-O5-C6-Cl7 -72°; O5 on C6 equatorial; Cl7 on C6 axial; N13 on C12 axial, 0.079
- 5: H15-O1-N2-C3 125°; O1-N2-C3-C4 57°; N2-C3-C4-O5 179°; C3-C4-O5-C6 176°; C4-O5-C6-Cl7 60°; O5 on C6 equatorial; Cl7 on C6 axial; N13 on C12 axial, 0.085

ONCCO[C@@H]1CCSC[C@H]1CBr

- 1: H14-O1-N2-C3 127°; O1-N2-C3-C4 53°; N2-C3-C4-O5 55°; C3-C4-O5-C6 -172°; C4-O5-C6-C7 -85°; O5 on C6 equatorial; C12 on C11 equatorial, 0.000
- 2: H14-O1-N2-C3 -125°; O1-N2-C3-C4 -172°; N2-C3-C4-O5 63°; C3-C4-O5-C6 178°; C4-O5-C6-C7 -155°; O5 on C6 axial; C12 on C11 axial, 0.054
- 3: H14-O1-N2-C3 126°; O1-N2-C3-C4 171°; N2-C3-C4-O5 -64°; C3-C4-O5-C6 161°; C4-O5-C6-C7 -164°; O5 on C6 axial; C12 on C11 axial, 0.062
- 4: H14-O1-N2-C3 -124°; O1-N2-C3-C4 -164°; N2-C3-C4-O5 63°; C3-C4-O5-C6 83°; C4-O5-C6-C7 -147°; O5 on C6 axial; C12 on C11 axial, 0.085
- 5: H14-O1-N2-C3 127°; O1-N2-C3-C4 -77°; N2-C3-C4-O5 177°; C3-C4-O5-C6 75°; C4-O5-C6-C7 -111°; O5 on C6 equatorial; C12 on C11 equatorial, 0.111

ONCCOc1cc(O)cc(Cl)n1

- 1: H14-O1-N2-C3 -125°; O1-N2-C3-C4 -57°; N2-C3-C4-O5 -62°; C3-C4-O5-C6 180°; C4-O5-C6-C7 -179°, 0.000
- 2: H14-O1-N2-C3 125°; O1-N2-C3-C4 57°; N2-C3-C4-O5 62°; C3-C4-O5-C6 180°; C4-O5-C6-C7 179°, 0.003
- 3: H14-O1-N2-C3 -125°; O1-N2-C3-C4 -58°; N2-C3-C4-O5 -62°; C3-C4-O5-C6 -82°; C4-O5-C6-C7 180°, 0.006
- 4: H14-O1-N2-C3 125°; O1-N2-C3-C4 170°; N2-C3-C4-O5 -65°; C3-C4-O5-C6 -179°; C4-O5-C6-C7 -178°, 0.020
- 5: H14-O1-N2-C3 -125°; O1-N2-C3-C4 -172°; N2-C3-C4-O5 65°; C3-C4-O5-C6 179°; C4-O5-C6-C7 179°, 0.024